# Reaction enthalpies from bond strengths, computed (gas phase, 298.15 K, bond dissociation enthalpies in kJ/mol, machine-learned potential, ±2 kJ/mol)

N#CCC(=O)NCN + ClCl → NCl + N#CCC(=O)NCCl
Broken: N-C in N#CCC(=O)NCN 348.4, Cl-Cl in ClCl 242.0
Formed: N-Cl in NCl 256.4, C-Cl in N#CCC(=O)NCCl 323.8
ΔH = 590.4 - 580.2 = 10.2 kJ/mol